**Enthalpies of isomers of C12H17FN2, calculated (isolated molecules, 298.15 K, from a machine-learned potential, ±3 kJ/mol)**

| isomer | ΔH relative to the lowest isomer listed (kJ/mol) |
| --- | --- |
| CC(C)(C)c1ncc2c(n1)[C@H](CF)CC2 | 0.0 |
| CN(C)CN(C)/C=C/c1ccc(F)cc1 | 148.9 |